**Computed isomers (isolated molecules, 298.15 K)**

C5H10N2O2 (±0.19 kcal/mol):

isomer,ΔH relative to the lowest isomer listed (kcal/mol)
N[C@H]1CCC[C@@H]1ON=O,0.0
N[C@H]1CCC[C@H]1ON=O,0.1

C3H7BrOS (±0.3 kcal/mol):

isomer,ΔH relative to the lowest isomer listed (kcal/mol)
CSC[C@H](O)Br,0.0
OCC[C@H](S)Br,3.6

C4H6N4O2 (±0.5 kcal/mol):

isomer,ΔH relative to the lowest isomer listed (kcal/mol)
NC(=O)n1cnnc1CO,0.0
O=Cn1nnnc1CCO,35.3
O=C[C@H](CO)n1ncnn1,44.2
NCc1cc([N+](=O)[O-])[nH]n1,78.8